Computed proton affinities (gas phase, 298.15 K, ±1.9 kJ/mol)

C#CC=CC=CN:

ion formed: atom; proton affinity (kJ/mol)
C#CC=CC=C[NH3+]: N; 881

C=C(C)C=CC=CN:

C=C(C)C=CC=C[NH3+]: N; 882

CC(C)C=CC=CN:

CC(C)C=CC=C[NH3+]: N; 886

CS(=O)(=O)C=CC=CN:

CS(=O)(=[OH+])C=CC=CN: O; 869
CS(=O)(=O)C=CC=C[NH3+]: N; 844

CSC=CC=CN:

C[SH+]C=CC=CN: S; 890

NC=CC=CCC(=O)O:

[NH3+]C=CC=CCC(=O)O: N; 921